Reaction thermochemistry (computed, gas phase, 298.15 K, machine-learned potential, ±0.6 kcal/mol)

reaction	heat of reaction (kcal/mol)
COC(Cl)C(C)CC(C)C + Cl (hydrogen chloride) = COCC(C)CC(C)C + ClCl (chlorine)	34.9
COCC(CCl)CC(C)C + Cl (hydrogen chloride) = COCC(C)CC(C)C + ClCl (chlorine)	28.2
CC (ethane) + COCCCC(C)C = COCC(C)CC(C)C + C (methane)	-4.1
COCC(C)C(Cl)CO + Cl (hydrogen chloride) = COCC(C)CCO + ClCl (chlorine)	30.4
CCCCO (1-butanol) + CCOC = COCC(C)CCO + C (methane)	-5.9
CC (ethane) + COCCCCO = COCC(C)CCO + C (methane)	-3.9
C=CC(C)COC + O (water) = COCC(C)CCO	-10.1
CCCCl + CCOC = COCC(C)CCl + C (methane)	-4.7
COC(Cl)C(C)CCl + Cl (hydrogen chloride) = COCC(C)CCl + ClCl (chlorine)	34.2
CC(CCl)COCCl + Cl (hydrogen chloride) = COCC(C)CCl + ClCl (chlorine)	32.3
C=C(C)COC + Cl (hydrogen chloride) = COCC(C)CCl	-14.4
COC(Cl)C(C)CF + Cl (hydrogen chloride) = COCC(C)CF + ClCl (chlorine)	34.5
COCC(C)C(F)Cl + Cl (hydrogen chloride) = COCC(C)CF + ClCl (chlorine)	31.9
CC (ethane) + COCCCF = COCC(C)CF + C (methane)	-4.0
CCCF + CCOC = COCC(C)CF + C (methane)	-4.2